# Computed reaction enthalpies from bond strengths (isolated molecules, 298.15 K, bond dissociation enthalpies in kcal/mol, from a machine-learned potential, ±0.5 kcal/mol)

COCNC(=O)CN + hydrogen sulfide (S) -> COCNC(=O)C(N)S + hydrogen ([H][H]): ΔH 11.4 kcal/mol
  broken: C-H in COCNC(=O)CN 89.5, S-H in hydrogen sulfide (S) 90.9
  formed: C-S in COCNC(=O)C(N)S 64.9, H-H in hydrogen ([H][H]) 104.1

NCCC=NCC=O + water (O) -> O=CCN=CCO + methylamine (CN): ΔH 14.1 kcal/mol
  broken: C-C in NCCC=NCC=O 72.5, O-H in water (O) 118.6
  formed: C-O in O=CCN=CCO 84.3, C-H in methylamine (CN) 92.7

CCCC(C)(C)Cl + ammonia (N) -> CCCN + CC(C)Cl: ΔH 12.3 kcal/mol
  broken: C-C in CCCC(C)(C)Cl 86.7, N-H in ammonia (N) 107.2
  formed: C-N in CCCN 85.4, C-H in CC(C)Cl 96.2